## Computed heats of reaction (isolated molecules, 298.15 K, machine-learned potential, ±3 kJ/mol)

reaction: type, reaction enthalpy (kJ/mol)
- Cc1c(O)cccc1N(C)C + ClCl (chlorine) → CN(C)c1cccc(O)c1CCl + Cl (hydrogen chloride): chlorination of a saturated carbon, -122
- Cc1c(O)cccc1N(C)C + ClCl (chlorine) → Cc1c(N(C)C)ccc(Cl)c1O + Cl (hydrogen chloride): chlorination of the aromatic ring, -130
- Cc1c(S)cccc1[N+](=O)[O-] + O[N+](=O)[O-] (nitric acid) → Cc1c(S)ccc([N+](=O)[O-])c1[N+](=O)[O-] + O (water): nitration of the aromatic ring with nitric acid, -95
- Cc1c(S)cccc1[N+](=O)[O-] + ClCl (chlorine) → O=[N+]([O-])c1cccc(S)c1CCl + Cl (hydrogen chloride): chlorination of a saturated carbon, -109
- Cc1cccc(C)c1Cc1ccccc1 + ClCl (chlorine) → Cc1cccc(C)c1C(Cl)c1ccccc1 + Cl (hydrogen chloride): chlorination of a saturated carbon, -111
- Cc1cccc(C)c1Cc1ccccc1 + O[N+](=O)[O-] (nitric acid) → Cc1cccc(C)c1Cc1ccccc1[N+](=O)[O-] + O (water): nitration of the aromatic ring with nitric acid, -120
- Cc1cccc(C=O)c1C + C#N (hydrogen cyanide) → Cc1cccc(C(O)C#N)c1C: addition of hydrogen cyanide to the carbonyl group, -42
- Cc1cccc(C=O)c1C + O[N+](=O)[O-] (nitric acid) → Cc1cc([N+](=O)[O-])cc(C=O)c1C + O (water): nitration of the aromatic ring with nitric acid, -126
- Cc1cccc(C=O)c1Cc1ccccc1 + C (methane) → Cc1cccc(C=O)c1C + Cc1ccccc1 (toluene): exchange of groups with methane, 12
- Cc1cccc(C=O)c1Cc1ccccc1 + ClCl (chlorine) → Cc1cccc(C=O)c1Cc1ccccc1Cl + Cl (hydrogen chloride): chlorination of the aromatic ring, -126
- Cc1cccc(C=O)c1F + ClCl (chlorine) → Cc1cc(Cl)cc(C=O)c1F + Cl (hydrogen chloride): chlorination of the aromatic ring, -118
- Cc1cccc(C=O)c1F + ClCl (chlorine) → Cc1ccc(Cl)c(C=O)c1F + Cl (hydrogen chloride): chlorination of the aromatic ring, -100